# Computed proton affinities (gas phase, 298.15 K, from a machine-learned potential, ±0.6 kcal/mol)

## O=CCC=Cc1cccc(C=O)c1

ion formed,atom,proton affinity (kcal/mol)
O=CCC=Cc1cccc(C=[OH+])c1,O,209.1
O=Cc1cccc(C=CCC=[OH+])c1,O,193.3

## O=CCC=Cc1cccc(Cl)c1

ion formed,atom,proton affinity (kcal/mol)
[OH+]=CCC=Cc1cccc(Cl)c1,O,192.9

## O=CCC=Cc1cccc(O)c1

ion formed,atom,proton affinity (kcal/mol)
Oc1cccc(C=CCC=[OH+])c1,O,196.6
O=CCC=Cc1cccc([OH2+])c1,O,188.3

## O=CCC=Cc1cccc([N+](=O)[O-])c1

ion formed,atom,proton affinity (kcal/mol)
O=[N+]([O-])c1cccc(C=CCC=[OH+])c1,O,193.6